Calculated conformers (isolated molecules, atoms numbered as in the SMILES, hydrogens last, ±0.4 kJ/mol)

**CC(=O)OC/C=N\CC#N**

conformer: shape | energy above the lowest (kJ/mol)
1: C1-C2-O4-C5 -179°; C2-O4-C5-C6 78°; O4-C5-C6-N7 -128°; C6-N7-C8-C9 -66° | 0.0
2: C1-C2-O4-C5 180°; C2-O4-C5-C6 68°; O4-C5-C6-N7 55°; C6-N7-C8-C9 -97° | 1.0
3: C1-C2-O4-C5 -173°; C2-O4-C5-C6 171°; O4-C5-C6-N7 -37°; C6-N7-C8-C9 -50° | 7.5
4: C1-C2-O4-C5 -179°; C2-O4-C5-C6 -70°; O4-C5-C6-N7 -67°; C6-N7-C8-C9 -77° | 8.5

**CC(=O)OC/C=N/CC(=O)O**

1: C1-C2-O4-C5 -175°; C2-O4-C5-C6 78°; O4-C5-C6-N7 0°; C6-N7-C8-C9 -141°; N7-C8-C9-O10 168°; hydrogen bond O11-H···N7 1.95 Å | 0.0
2: C1-C2-O4-C5 -177°; C2-O4-C5-C6 -80°; O4-C5-C6-N7 -134°; C6-N7-C8-C9 -145°; N7-C8-C9-O10 168°; hydrogen bond O11-H···N7 1.97 Å | 1.2
3: C1-C2-O4-C5 -179°; C2-O4-C5-C6 -174°; O4-C5-C6-N7 -136°; C6-N7-C8-C9 -143°; N7-C8-C9-O10 167°; hydrogen bond O11-H···N7 1.98 Å | 3.2
4: C1-C2-O4-C5 -179°; C2-O4-C5-C6 -80°; O4-C5-C6-N7 -131°; C6-N7-C8-C9 -108°; N7-C8-C9-O10 25° | 5.7